**Electron affinities of radicals, calculated (gas phase, 298.15 K, machine-learned potential, ±2 kJ/mol)**

| radical | anion | electron affinity (kJ/mol) |
| --- | --- | --- |
| O=C1[CH]C(Cc2ccccc2)CN1Br | O=C1[CH-]C(Cc2ccccc2)CN1Br | 207 |
| C=Cc1nc([S])cs1 | C=Cc1nc([S-])cs1 | 234 |
| [O]CCc1sccc1Cl | [O-]CCc1sccc1Cl | 235 |